**Effects of one substituent (calculated, isolated molecules, 298.15 K, ±3 kJ/mol)**

**Bond dissociation enthalpy**

{"substituent": "bromo", "molecule": "NCSC(=O)CBr", "product": "NC[S] + O=[C]CBr", "bond_dissociation_enthalpy_kj_per_mol": 314.2}
{"substituent": "propynyl", "molecule": "CC#CCC(=O)SCN", "product": "CC#CC[C]=O + NC[S]", "bond_dissociation_enthalpy_kj_per_mol": 319.6}
{"substituent": "ethyl", "molecule": "CCCC(=O)SCN", "product": "CCC[C]=O + NC[S]", "bond_dissociation_enthalpy_kj_per_mol": 321.5}
{"substituent": "carboxy", "molecule": "NCSC(=O)CC(=O)O", "product": "NC[S] + O=[C]CC(=O)O", "bond_dissociation_enthalpy_kj_per_mol": 323.0}
{"substituent": "4-methoxyphenyl", "molecule": "COc1ccc(CC(=O)SCN)cc1", "product": "COc1ccc(C[C]=O)cc1 + NC[S]", "bond_dissociation_enthalpy_kj_per_mol": 324.0}
{"substituent": "4-pyridyl", "molecule": "NCSC(=O)Cc1ccncc1", "product": "NC[S] + O=[C]Cc1ccncc1", "bond_dissociation_enthalpy_kj_per_mol": 324.5}

**Loss of water**

{"substituent": "isopropenyl", "molecule": "C=C(C)C(O)(C#N)CS(C)(=O)=O", "product": "C=C(C)C(C#N)=CS(C)(=O)=O + O", "reaction_enthalpy_kj_per_mol": 47.3}
{"substituent": "H", "molecule": "CS(=O)(=O)CC(O)C#N", "product": "CS(=O)(=O)C=CC#N + O", "reaction_enthalpy_kj_per_mol": 51.9}
{"substituent": "4-chlorophenyl", "molecule": "CS(=O)(=O)CC(O)(C#N)c1ccc(Cl)cc1", "product": "CS(=O)(=O)C=C(C#N)c1ccc(Cl)cc1 + O", "reaction_enthalpy_kj_per_mol": 56.5}
{"substituent": "4-nitrophenyl", "molecule": "CS(=O)(=O)CC(O)(C#N)c1ccc([N+](=O)[O-])cc1", "product": "CS(=O)(=O)C=C(C#N)c1ccc([N+](=O)[O-])cc1 + O", "reaction_enthalpy_kj_per_mol": 59.9}
{"substituent": "trifluoromethyl", "molecule": "CS(=O)(=O)CC(O)(C#N)C(F)(F)F", "product": "CS(=O)(=O)C=C(C#N)C(F)(F)F + O", "reaction_enthalpy_kj_per_mol": 74.6}
{"substituent": "methylsulfonyl", "molecule": "CS(=O)(=O)CC(O)(C#N)S(C)(=O)=O", "product": "CS(=O)(=O)C=C(C#N)S(C)(=O)=O + O", "reaction_enthalpy_kj_per_mol": 78.4}

**Oxime formation with NO**

{"substituent": "chloro", "molecule": "CC(C)C(C=O)CCl", "product": "CC(C)C(C=NO)CCl + O", "reaction_enthalpy_kj_per_mol": -59.4}
{"substituent": "4-aminophenyl", "molecule": "CC(C)C(C=O)Cc1ccc(N)cc1", "product": "CC(C)C(C=NO)Cc1ccc(N)cc1 + O", "reaction_enthalpy_kj_per_mol": -54.4}
{"substituent": "H", "molecule": "CC(C)C(C)C=O", "product": "CC(C)C(C)C=NO + O", "reaction_enthalpy_kj_per_mol": -54.1}
{"substituent": "2-furyl", "molecule": "CC(C)C(C=O)Cc1ccco1", "product": "CC(C)C(C=NO)Cc1ccco1 + O", "reaction_enthalpy_kj_per_mol": -53.8}
{"substituent": "dihydroxyboryl", "molecule": "CC(C)C(C=O)CB(O)O", "product": "CC(C)C(C=NO)CB(O)O + O", "reaction_enthalpy_kj_per_mol": -52.3}
{"substituent": "mercapto", "molecule": "CC(C)C(C=O)CS", "product": "CC(C)C(C=NO)CS + O", "reaction_enthalpy_kj_per_mol": -52.1}